A distorted molecule, calculated positions (Å) and forces (eV/Å, ±0.009). Atoms in the order of the SMILES, hydrogens last

## NC/C=C/C=C\C=C/CCO

Energy above the relaxed shape: 0.371 eV

atom	x (Å)	y (Å)	z (Å)	Fx (eV/Å)	Fy (eV/Å)	Fz (eV/Å)
N1	-4.296	2.307	1.749	-0.016	0.017	0.014
C2	-2.941	2.141	2.274	0.019	-0.029	-0.016
C3	-2.402	0.806	1.878	-0.030	0.024	0.017
C4	-1.244	0.628	1.225	0.003	0.026	0.002
C5	-0.737	-0.681	0.865	0.008	-0.025	-0.006
C6	0.420	-0.944	0.217	-0.016	0.000	0.006
C7	1.376	0.044	-0.242	0.019	-0.003	-0.005
C8	2.526	-0.237	-0.883	0.005	0.011	0.034
C9	3.006	-1.608	-1.263	-0.024	0.078	0.020
C10	2.441	-2.061	-2.606	-2.471	5.411	1.609
O11	2.770	-1.172	-3.661	-0.010	0.110	-0.042
H12	-4.695	3.179	2.069	0.002	-0.016	0.000
H13	-4.272	2.345	0.739	0.004	-0.004	-0.021
H14	-3.010	2.192	3.363	0.000	0.003	0.012
H15	-2.239	2.920	1.957	0.003	0.007	-0.001
H16	-3.013	-0.052	2.137	0.001	-0.007	0.002
H17	-0.659	1.502	0.964	0.007	0.002	-0.004
H18	-1.359	-1.520	1.153	0.003	0.001	-0.004
H19	0.653	-1.983	0.023	0.002	-0.005	-0.001
H20	1.152	1.085	-0.049	-0.004	0.006	-0.002
H21	3.153	0.597	-1.176	-0.007	-0.012	0.002
H22	4.094	-1.605	-1.328	-0.009	-0.002	-0.007
H23	2.727	-2.342	-0.506	0.001	-0.004	0.010
H24	1.356	-2.176	-2.527	-0.039	0.085	0.042
H25	2.814	-2.907	-2.851	2.537	-5.688	-1.647
H26	2.326	-0.340	-3.487	0.011	0.009	-0.016